Distorted molecules, calculated positions (Å) and forces (eV/Å, ±0.009). Atoms in the order of the SMILES, hydrogens last

O=C(Cc1ccc([N+](=O)[O-])cc1)c1ccco1

Energy above the relaxed shape: 0.43 eV

atom x y z Fx Fy Fz
O1 -1.90 -1.57 1.93 1.16 -0.22 -1.94
C2 -1.21 -1.64 0.88 -1.50 0.76 1.81
C3 -1.68 -1.03 -0.42 0.75 0.31 0.02
C4 -1.08 0.36 -0.58 -0.22 -1.09 0.42
C5 -0.06 0.64 -1.49 0.01 -2.74 -1.36
C6 0.50 1.86 -1.63 -0.80 2.22 1.55
C7 0.01 2.88 -0.76 -0.23 -0.22 -0.13
N8 0.57 4.24 -0.89 0.22 -0.37 0.65
O9 1.46 4.39 -1.71 -0.33 0.35 0.13
O10 0.16 5.09 -0.09 0.26 -0.31 -0.75
C11 -0.97 2.65 0.19 0.20 -1.34 -0.61
C12 -1.51 1.33 0.28 0.14 2.24 0.30
C13 0.11 -2.22 0.93 1.10 -1.34 2.15
C14 0.82 -2.78 2.03 -0.12 0.78 -2.83
C15 2.06 -3.22 1.41 -0.90 -0.04 1.34
C16 1.98 -2.94 0.09 0.82 -0.16 0.61
O17 0.84 -2.34 -0.22 -1.08 0.56 -0.18
H18 -2.76 -0.99 -0.40 -0.49 0.07 0.07
H19 -1.37 -1.66 -1.23 0.09 -0.22 -0.44
H20 0.28 -0.21 -2.15 -0.31 0.98 0.75
H21 1.22 2.14 -2.33 0.85 -0.05 -0.81
H22 -1.31 3.44 0.82 -0.08 0.26 0.19
H23 -2.29 1.17 1.01 -0.02 -0.29 0.00
H24 0.46 -2.83 3.05 0.21 0.00 -0.35
H25 2.87 -3.69 1.95 0.07 0.01 -0.23
H26 2.68 -3.04 -0.70 0.24 -0.16 -0.36

C#CC/N=C/CC=C

Energy above the relaxed shape: 1.47 eV

atom x y z Fx Fy Fz
C1 3.52 1.32 1.18 0.71 -0.05 0.63
C2 2.71 1.44 0.32 -2.92 0.57 -2.70
C3 1.56 1.62 -0.77 5.41 -4.94 0.81
N4 0.94 0.29 -0.92 3.71 1.16 -0.79
C5 -0.24 0.22 -0.62 -3.82 1.52 0.20
C6 -1.03 -1.06 -0.83 -0.51 2.08 0.30
C7 -1.48 -1.44 0.50 -5.72 -1.45 2.27
C8 -2.89 -1.53 0.90 7.63 -0.80 2.27
H9 4.27 1.22 1.91 0.35 -0.09 0.39
H10 2.13 1.80 -1.68 -0.40 0.39 -0.08
H11 1.00 2.37 -0.44 -2.82 3.07 0.98
H12 -0.77 1.21 -0.29 0.18 -1.88 -0.25
H13 -0.36 -1.78 -1.26 0.15 -0.36 -0.52
H14 -1.91 -0.78 -1.46 0.64 -0.60 0.15
H15 -0.75 -1.75 1.24 0.00 0.13 -0.14
H16 -3.61 -1.25 0.24 -2.42 0.70 -1.81
H17 -3.06 -1.85 1.98 -0.19 0.53 -1.71